# Computed bonds broken and formed (isolated molecules, 298.15 K, bond dissociation enthalpies in kJ/mol, from a machine-learned potential, ±2 kJ/mol)

CC1CC(C(C)(C)C)CO1 + BrBr (bromine) → CC(C)(C)Br + CC1CC(Br)CO1
Broken: C-C in CC1CC(C(C)(C)C)CO1 349.4, Br-Br in BrBr (bromine) 192.5
Formed: C-Br in CC(C)(C)Br 297.3, C-Br in CC1CC(Br)CO1 287.4
ΔH = 541.9 - 584.7 = -42.8 kJ/mol

CC(C)(C)c1coc([N+](=O)[O-])n1 + N (ammonia) → Nc1coc([N+](=O)[O-])n1 + CC(C)C (isobutane)
Broken: C-C in CC(C)(C)c1coc([N+](=O)[O-])n1 463.6, N-H in N (ammonia) 448.6
Formed: C-N in Nc1coc([N+](=O)[O-])n1 469.0, C-H in CC(C)C (isobutane) 404.9
ΔH = 912.2 - 873.9 = 38.3 kJ/mol

Clc1ccc(C2CO2)cc1 ((4-chlorophenyl)oxirane) + ClCl (chlorine) → Cl (hydrogen chloride) + Clc1ccc(C2CO2)c(Cl)c1
Broken: H-C in Clc1ccc(C2CO2)cc1 ((4-chlorophenyl)oxirane) 473.3, Cl-Cl in ClCl (chlorine) 242.0
Formed: H-Cl in Cl (hydrogen chloride) 431.1, C-Cl in Clc1ccc(C2CO2)c(Cl)c1 403.6
ΔH = 715.3 - 834.7 = -119.4 kJ/mol

CCCC(O)CC(=O)O + [H][H] (hydrogen) → CC(O)CC(=O)O + CC (ethane)
Broken: C-C in CCCC(O)CC(=O)O 376.4, H-H in [H][H] (hydrogen) 435.4
Formed: C-H in CC(O)CC(=O)O 430.8, C-H in CC (ethane) 422.8
ΔH = 811.8 - 853.6 = -41.8 kJ/mol